**Enthalpies of homolysis (calculated, isolated molecules, 298.15 K, from a machine-learned potential, ±0.5 kcal/mol)**

CCC=CCBr:

bond	radicals formed	enthalpy of homolysis (kcal/mol)
C-C	[CH3] (methyl radical) + [CH2]C=CCBr	74.3
C-C	[CH2]C (ethyl radical) + [CH]=CCBr	101.4
C-C	[CH]=CCC + [CH2]Br	101.7
C-Br	[CH2]C=CCC + [Br] (bromine atom)	56.7
C-H	[CH2]CC=CCBr + [H] (hydrogen atom)	101.7
C-H	C[CH]C=CCBr + [H] (hydrogen atom)	83.4
C-H	CC[C]=CCBr + [H] (hydrogen atom)	108.5
C-H	CCC=[C]CBr + [H] (hydrogen atom)	107.3
C-H	CCC=C[CH]Br + [H] (hydrogen atom)	85.8

CC(C)(C)c1cc(S)no1:

bond	radicals formed	enthalpy of homolysis (kcal/mol)
C-C	[CH3] (methyl radical) + C[C](C)c1cc(S)no1	75.2
C-C	C[C](C)C (tert-butyl radical) + Sc1c[c]on1	109.4
C-S	CC(C)(C)c1c[c]no1 + [SH] (sulfanyl radical)	91.8
C-H	[CH2]C(C)(C)c1cc(S)no1 + [H] (hydrogen atom)	103.1
C-H	CC(C)(C)c1[c]c(S)no1 + [H] (hydrogen atom)	121.5
S-H	CC(C)(C)c1cc([S])no1 + [H] (hydrogen atom)	84.1

CC(C)c1ccc(O)nn1:

bond	radicals formed	enthalpy of homolysis (kcal/mol)
C-C	[CH3] (methyl radical) + C[CH]c1ccc(O)nn1	77.5
C-C	C[CH]C (isopropyl radical) + Oc1cc[c]nn1	100.0
C-O	CC(C)c1cc[c]nn1 + [OH] (hydroxyl radical)	115.3
C-H	[CH2]C(C)c1ccc(O)nn1 + [H] (hydrogen atom)	101.5
C-H	C[C](C)c1ccc(O)nn1 + [H] (hydrogen atom)	92.7
C-H	CC(C)c1[c]cc(O)nn1 + [H] (hydrogen atom)	111.0
C-H	CC(C)c1c[c]c(O)nn1 + [H] (hydrogen atom)	112.7
O-H	CC(C)c1ccc([O])nn1 + [H] (hydrogen atom)	98.1

CC(C)(C)C1CC(C(N)=O)C(=O)O1:

bond	radicals formed	enthalpy of homolysis (kcal/mol)
C-C	[CH3] (methyl radical) + C[C](C)C1CC(C(N)=O)C(=O)O1	88.1
C-C	C[C](C)C (tert-butyl radical) + NC(=O)C1C[CH]OC1=O	87.7
C-C	CC(C)(C)C1C[CH]C(=O)O1 + N[C]=O	84.4
C-N	CC(C)(C)C1CC([C]=O)C(=O)O1 + [NH2] (amino radical)	104.4
C-H	[CH2]C(C)(C)C1CC(C(N)=O)C(=O)O1 + [H] (hydrogen atom)	102.2
C-H	CC(C)(C)[C]1CC(C(N)=O)C(=O)O1 + [H] (hydrogen atom)	96.6
C-H	CC(C)(C)C1[CH]C(C(N)=O)C(=O)O1 + [H] (hydrogen atom)	98.6
C-H	CC(C)(C)C1C[C](C(N)=O)C(=O)O1 + [H] (hydrogen atom)	89.3
N-H	CC(C)(C)C1CC(C([NH])=O)C(=O)O1 + [H] (hydrogen atom)	114.8

C=CCNS(=O)(=O)CC:

bond	radicals formed	enthalpy of homolysis (kcal/mol)
C-C	[CH]=C (vinyl radical) + [CH2]NS(=O)(=O)CC	95.7
C-N	[CH2]C=C (allyl radical) + CCS([NH])(=O)=O	73.5
N-S	C=CC[NH] + CC[S](=O)=O	75.1
C-S	C=CCN[S](=O)=O + [CH2]C (ethyl radical)	74.6
C-C	[CH2]S(=O)(=O)NCC=C + [CH3] (methyl radical)	93.0
C-H	[CH]=CCNS(=O)(=O)CC + [H] (hydrogen atom)	111.2
C-H	C=[C]CNS(=O)(=O)CC + [H] (hydrogen atom)	109.8
C-H	C=C[CH]NS(=O)(=O)CC + [H] (hydrogen atom)	80.4
N-H	C=CC[N]S(=O)(=O)CC + [H] (hydrogen atom)	100.4
C-H	C=CCNS(=O)(=O)[CH]C + [H] (hydrogen atom)	100.3
C-H	[CH2]CS(=O)(=O)NCC=C + [H] (hydrogen atom)	102.0

CSCC(N)=S:

bond	radicals formed	enthalpy of homolysis (kcal/mol)
C-S	[CH3] (methyl radical) + NC(=S)C[S]	74.6
C-S	C[S] + [CH2]C(N)=S	65.6
C-C	[CH2]SC + N[C]=S	79.4
C-N	CSC[C]=S + [NH2] (amino radical)	100.8
C-H	[CH2]SCC(N)=S + [H] (hydrogen atom)	95.1
C-H	CS[CH]C(N)=S + [H] (hydrogen atom)	84.1
N-H	CSCC([NH])=S + [H] (hydrogen atom)	94.3